# Geometry, computed (gas phase, Å, at the energy minimum)

## Nc1ccccc1CNc1nc([N+](=O)[O-])c(C(F)(F)F)c(F)c1Br, C13H9BrF4N4O2

33
Nc1ccccc1CNc1nc([N+](=O)[O-])c(C(F)(F)F)c(F)c1Br C13H9BrF4N4O2
H -3.5942 3.5029 3.0301
H -3.7612 2.0926 1.0035
C -1.8079 0.8727 -0.3687
C 1.7618 -2.5515 -1.5416
C -2.7047 3.0848 2.5831
C 0.8910 -3.1787 -0.6356
N -1.5289 -0.5305 -0.0798
O 2.8130 0.4555 -2.3834
N 2.1581 -0.4621 -2.8452
H 0.7396 1.1944 -0.1093
O 2.0394 -0.7589 -4.0192
H -1.1383 1.1714 -1.1722
C -0.3115 2.7973 2.5482
C -2.7931 2.2922 1.4464
C -1.4506 3.3315 3.1311
C 2.9796 -3.2779 -2.0351
H 1.6077 1.8837 1.1362
C -0.4692 -1.2087 -0.5436
H -2.0581 -0.9691 0.6556
C 1.3836 -1.2680 -1.8776
F 1.1479 -4.4211 -0.2671
H -2.8268 0.9497 -0.7469
C -0.2113 -2.5400 -0.1291
N 0.3416 -0.6065 -1.4232
H -1.3553 3.9464 4.0149
F 3.8096 -2.4677 -2.6877
F 2.6536 -4.2773 -2.8573
C -1.6610 1.7439 0.8478
Br -1.3339 -3.4101 1.0874
F 3.6618 -3.8086 -1.0174
H 0.6614 2.9941 2.9800
C -0.3959 2.0003 1.4027
N 0.7525 1.4236 0.8730

Rotational constants (GHz): 0.281, 0.130, 0.100

## Nc1ccccc1/N=C/c1cnncc1CB(O)O, C12H13BN4O2

32
Nc1ccccc1/N=C/c1cnncc1CB(O)O C12H13BN4O2
H 3.0890 0.3522 3.3685
H 5.4213 1.6160 -0.4959
C 2.0204 -0.0227 0.3175
N -3.7532 -2.5873 0.9990
H -4.6828 -1.6683 -0.5575
C 2.4570 0.0745 -1.0052
H 4.6698 1.4443 1.8428
H -3.6621 -0.2992 -2.1815
O -2.7366 1.8953 0.0303
H -2.7136 3.2412 -1.9495
N 2.3691 0.4005 2.6679
C -1.5292 -2.1389 1.3260
H -1.9346 -0.2688 -2.3701
C -1.4550 -1.2423 0.2484
C -2.7322 -0.1021 -1.6432
O -2.7057 2.3356 -2.2676
C -0.1986 -0.5561 -0.0716
N 0.8199 -0.6497 0.6947
H -0.1735 0.0493 -0.9797
C -3.7363 -1.7647 -0.0396
C 4.0509 1.0567 1.0444
H 1.8536 -0.3565 -1.7929
B -2.7240 1.4359 -1.2509
C -2.6181 -1.0465 -0.4871
H -0.6454 -2.3406 1.9144
C 4.4678 1.1582 -0.2742
H 1.6348 -0.2770 2.8017
C 2.8296 0.4583 1.3619
C 3.6755 0.6630 -1.3077
H -2.7441 1.2030 0.6938
H 4.0122 0.7184 -2.3323
N -2.6259 -2.7818 1.6951

Rotational constants (GHz): 0.559, 0.218, 0.178

## Nc1ccccc1NC(=O)[C@@]1(C(F)(F)F)CCSC1, C12H13F3N2OS

32
Nc1ccccc1NC(=O)[C@@]1(C(F)(F)F)CCSC1 C12H13F3N2OS
H -2.0552 2.9843 0.9302
C -0.1978 3.1412 -1.6589
F -0.5361 1.2574 2.7625
C 0.3777 -3.7094 -1.1822
C 0.4615 3.1164 -0.2825
C 0.4130 -2.6306 1.3569
C 0.0827 -2.3494 -1.0310
H 0.3628 -4.1316 -2.1789
H 0.0906 -0.6540 -2.1205
H 0.9158 -4.5975 2.0452
H 0.2643 4.0533 0.2357
H 0.8795 -5.5637 -0.2486
C 0.1775 2.1072 1.9954
C 0.6846 -3.9798 1.1905
C 0.6649 -4.5161 -0.0933
C -1.6919 2.1586 0.3202
H 0.4330 -2.1849 2.3433
H 1.5360 2.9748 -0.3680
H -2.2595 1.2631 0.5603
N -0.2580 -0.4707 0.5312
S -1.9031 2.5206 -1.4442
H -0.2296 4.1496 -2.0623
N -0.3145 -1.5802 -2.1172
O 1.1366 0.5690 -0.9224
C -0.1824 1.9824 0.5207
C 0.1101 -1.8196 0.2664
H 0.3213 2.4870 -2.3517
F 1.4660 1.8412 2.2120
H -0.8267 -0.3272 1.3478
F -0.0662 3.3308 2.4698
C 0.3093 0.6230 -0.0285
H -0.1665 -2.0451 -2.9981

Rotational constants (GHz): 0.574, 0.245, 0.195

## Nc1ccccc1NC(=O)c1cccc2c1CO2, C14H12N2O2

30
Nc1ccccc1NC(=O)c1cccc2c1CO2 C14H12N2O2
H -2.1844 0.9930 0.2928
H 2.3934 0.7005 -1.1094
C 0.8125 -1.4788 -3.7781
C -0.9926 -2.0709 -3.1803
H 2.6079 -1.1746 -4.9721
H -1.3991 1.4340 5.5163
C 0.6305 -0.4730 -1.5860
N -2.1078 1.6951 1.0191
H 1.5451 -0.2748 2.9214
C -0.1529 0.5897 1.9605
H -3.0124 2.0561 1.2767
C -1.0415 1.1921 4.5257
C -1.8064 1.5293 3.4214
C 0.6054 0.2398 3.0757
H 0.7774 0.2639 5.2121
H -1.1870 -3.0271 -2.7048
C 1.9147 0.0538 -1.8322
C -0.1990 -0.2630 -0.3663
C 0.1209 -1.2393 -2.6078
H -2.7539 2.0355 3.5546
H 1.4037 0.4754 0.6100
O -1.3686 -0.6306 -0.3483
C 0.1764 0.5405 4.3590
O -0.1442 -2.2564 -4.3945
C -1.3812 1.2497 2.1173
C 2.5977 -0.2017 -3.0209
N 0.4103 0.3438 0.6811
H 3.5765 0.2373 -3.1530
C 2.0682 -0.9906 -4.0564
H -1.9096 -1.5489 -3.4335

Rotational constants (GHz): 1.177, 0.204, 0.187

## Nc1ccccc1N[C@@H](N)c1nccnn1, C10H12N6

28
Nc1ccccc1N[C@@H](N)c1nccnn1 C10H12N6
C -1.2158 -0.0184 0.3199
N 0.1105 0.0303 -0.2710
N 2.5799 0.7346 -1.1138
N -1.4595 0.8207 1.4823
H 3.5271 0.8248 -1.4462
C -3.8396 1.2600 -2.5547
H -1.4375 -1.0489 0.5853
H -4.5055 1.6503 -3.3102
C 1.1994 -0.4335 0.4808
H 0.2929 0.9443 -0.6708
H 1.9814 0.4253 -1.8676
C 3.6038 -0.5227 0.7187
H -4.8675 -0.6204 -2.2487
N -2.8186 2.0361 -2.2152
N -3.2063 -0.4420 -1.0420
H 4.5865 -0.2476 0.3565
H 4.3551 -1.6323 2.3954
H 0.1025 -1.5287 1.9718
C 1.0791 -1.2362 1.6125
C -2.2020 0.3905 -0.7437
H -0.8099 0.5902 2.2232
H -1.3036 1.7899 1.2310
C 2.2108 -1.6733 2.2994
N -1.9806 1.5861 -1.2859
C 3.4738 -1.3063 1.8629
C -4.0356 0.0117 -1.9670
C 2.4854 -0.0925 0.0198
H 2.0937 -2.2922 3.1771

Rotational constants (GHz): 1.399, 0.271, 0.244

## Nc1ccccc1OC(=O)c1nccs1, C10H8N2O2S

23
Nc1ccccc1OC(=O)c1nccs1 C10H8N2O2S
C 0.7407 -0.6823 2.3394
C -0.1986 0.6847 -0.9024
O 0.4541 0.0089 0.1331
C -1.3155 0.4883 -3.0017
C 0.0406 0.2185 1.3942
C -0.7180 -0.1345 -1.9043
C 1.9908 -2.2847 3.1435
H 2.6672 -3.1192 3.0537
C 1.5174 -1.7791 4.3228
H -1.7325 -0.1240 -3.7904
H -0.9006 3.7435 -2.1323
N -0.6840 -1.5168 -1.7632
H 0.0361 -1.8513 -1.1430
C -0.8493 2.6669 -2.0693
S 0.4691 -0.4703 4.0244
H 1.7330 -2.1129 5.3231
O -0.7800 1.0218 1.7463
H 0.1713 2.6523 -0.1685
H -1.8488 2.3325 -3.9385
H -0.7098 -2.0226 -2.6319
C -0.2488 2.0646 -0.9702
C -1.3807 1.8724 -3.0802
N 1.5462 -1.6568 2.0154

Rotational constants (GHz): 1.548, 0.281, 0.250